Bond dissociation enthalpy by substituent, calculated (isolated molecules, 298.15 K, ±2 kJ/mol)

substituent,molecule,product,bond dissociation enthalpy (kJ/mol)
methoxycarbonyl,COC(=O)c1cccc(NC(=O)CC(C)C)c1,COC(=O)c1cccc(NC(=O)[CH]C(C)C)c1 + [H],396.8
aminomethyl,CC(C)CC(=O)Nc1cccc(CN)c1,CC(C)[CH]C(=O)Nc1cccc(CN)c1 + [H],394.4
cyclopropyl,CC(C)CC(=O)Nc1cccc(C2CC2)c1,CC(C)[CH]C(=O)Nc1cccc(C2CC2)c1 + [H],394.7
cyano,CC(C)CC(=O)Nc1cccc(C#N)c1,CC(C)[CH]C(=O)Nc1cccc(C#N)c1 + [H],394.3
vinyl,C=Cc1cccc(NC(=O)CC(C)C)c1,C=Cc1cccc(NC(=O)[CH]C(C)C)c1 + [H],394.6
methylthio,CSc1cccc(NC(=O)CC(C)C)c1,CSc1cccc(NC(=O)[CH]C(C)C)c1 + [H],393.4
acetoxy,CC(=O)Oc1cccc(NC(=O)CC(C)C)c1,CC(=O)Oc1cccc(NC(=O)[CH]C(C)C)c1 + [H],393.5
mercapto,CC(C)CC(=O)Nc1cccc(S)c1,CC(C)[CH]C(=O)Nc1cccc(S)c1 + [H],393.4
tert-butyl,CC(C)CC(=O)Nc1cccc(C(C)(C)C)c1,CC(C)[CH]C(=O)Nc1cccc(C(C)(C)C)c1 + [H],394.1
nitro,CC(C)CC(=O)Nc1cccc([N+](=O)[O-])c1,CC(C)[CH]C(=O)Nc1cccc([N+](=O)[O-])c1 + [H],393.3
acetyl,CC(=O)c1cccc(NC(=O)CC(C)C)c1,CC(=O)c1cccc(NC(=O)[CH]C(C)C)c1 + [H],393.4
methoxy,COc1cccc(NC(=O)CC(C)C)c1,COc1cccc(NC(=O)[CH]C(C)C)c1 + [H],397.6
dimethylamino,CC(C)CC(=O)Nc1cccc(N(C)C)c1,CC(C)[CH]C(=O)Nc1cccc(N(C)C)c1 + [H],393.6
carboxy,CC(C)CC(=O)Nc1cccc(C(=O)O)c1,CC(C)[CH]C(=O)Nc1cccc(C(=O)O)c1 + [H],393.4
carbamoyl,CC(C)CC(=O)Nc1cccc(C(N)=O)c1,CC(C)[CH]C(=O)Nc1cccc(C(N)=O)c1 + [H],393.2
hydroxymethyl,CC(C)CC(=O)Nc1cccc(CO)c1,CC(C)[CH]C(=O)Nc1cccc(CO)c1 + [H],393.7
amino,CC(C)CC(=O)Nc1cccc(N)c1,CC(C)[CH]C(=O)Nc1cccc(N)c1 + [H],393.6
acetamido,CC(=O)Nc1cccc(NC(=O)CC(C)C)c1,CC(=O)Nc1cccc(NC(=O)[CH]C(C)C)c1 + [H],393.3
ethynyl,C#Cc1cccc(NC(=O)CC(C)C)c1,C#Cc1cccc(NC(=O)[CH]C(C)C)c1 + [H],393.5
ethyl,CCc1cccc(NC(=O)CC(C)C)c1,CCc1cccc(NC(=O)[CH]C(C)C)c1 + [H],393.5
formyl,CC(C)CC(=O)Nc1cccc(C=O)c1,CC(C)[CH]C(=O)Nc1cccc(C=O)c1 + [H],393.4
methylsulfonyl,CC(C)CC(=O)Nc1cccc(S(C)(=O)=O)c1,CC(C)[CH]C(=O)Nc1cccc(S(C)(=O)=O)c1 + [H],393.4
chloro,CC(C)CC(=O)Nc1cccc(Cl)c1,CC(C)[CH]C(=O)Nc1cccc(Cl)c1 + [H],393.4
isopropyl,CC(C)CC(=O)Nc1cccc(C(C)C)c1,CC(C)[CH]C(=O)Nc1cccc(C(C)C)c1 + [H],393.4
trifluoromethyl,CC(C)CC(=O)Nc1cccc(C(F)(F)F)c1,CC(C)[CH]C(=O)Nc1cccc(C(F)(F)F)c1 + [H],393.4
methyl,Cc1cccc(NC(=O)CC(C)C)c1,Cc1cccc(NC(=O)[CH]C(C)C)c1 + [H],393.6
bromo,CC(C)CC(=O)Nc1cccc(Br)c1,CC(C)[CH]C(=O)Nc1cccc(Br)c1 + [H],393.5
fluoro,CC(C)CC(=O)Nc1cccc(F)c1,CC(C)[CH]C(=O)Nc1cccc(F)c1 + [H],393.4
H,CC(C)CC(=O)Nc1ccccc1,CC(C)[CH]C(=O)Nc1ccccc1 + [H],393.7
hydroxy,CC(C)CC(=O)Nc1cccc(O)c1,CC(C)[CH]C(=O)Nc1cccc(O)c1 + [H],393.6

substituent,molecule,product,bond dissociation enthalpy (kJ/mol)
ethyl,CCCC(=O)NCO,CCCC(=O)N[CH]O + [H],389.1
methoxycarbonyl,COC(=O)CC(=O)NCO,COC(=O)CC(=O)N[CH]O + [H],385.5
cyano,N#CCC(=O)NCO,N#CCC(=O)N[CH]O + [H],402.5
fluoro,O=C(CF)NCO,O=C(CF)N[CH]O + [H],388.1
hydroxymethyl,O=C(CCO)NCO,O=C(CCO)N[CH]O + [H],386.4
methyl,CCC(=O)NCO,CCC(=O)N[CH]O + [H],389.7
chloro,O=C(CCl)NCO,O=C(CCl)N[CH]O + [H],387.8
trifluoromethyl,O=C(CC(F)(F)F)NCO,O=C(CC(F)(F)F)N[CH]O + [H],390.7
acetoxy,CC(=O)OCC(=O)NCO,CC(=O)OCC(=O)N[CH]O + [H],385.4
cyclopropyl,O=C(CC1CC1)NCO,O=C(CC1CC1)N[CH]O + [H],408.1
mercapto,O=C(CS)NCO,O=C(CS)N[CH]O + [H],387.0
aminomethyl,NCCC(=O)NCO,NCCC(=O)N[CH]O + [H],384.1
vinyl,C=CCC(=O)NCO,C=CCC(=O)N[CH]O + [H],407.2
H,CC(=O)NCO,CC(=O)N[CH]O + [H],389.3
hydroxy,O=C(CO)NCO,O=C(CO)N[CH]O + [H],387.9
ethynyl,C#CCC(=O)NCO,C#CCC(=O)N[CH]O + [H],402.4
carboxy,O=C(O)CC(=O)NCO,O=C(O)CC(=O)N[CH]O + [H],385.6
phenyl,O=C(Cc1ccccc1)NCO,O=C(Cc1ccccc1)N[CH]O + [H],387.2
benzyl,O=C(CCc1ccccc1)NCO,O=C(CCc1ccccc1)N[CH]O + [H],388.3
bromo,O=C(CBr)NCO,O=C(CBr)N[CH]O + [H],387.8
formyl,O=CCC(=O)NCO,O=CCC(=O)N[CH]O + [H],396.0
carbamoyl,NC(=O)CC(=O)NCO,NC(=O)CC(=O)N[CH]O + [H],385.1
acetamido,CC(=O)NCC(=O)NCO,CC(=O)NCC(=O)N[CH]O + [H],385.1
tert-butyl,CC(C)(C)CC(=O)NCO,CC(C)(C)CC(=O)N[CH]O + [H],389.0
methylsulfonyl,CS(=O)(=O)CC(=O)NCO,CS(=O)(=O)CC(=O)N[CH]O + [H],396.9
acetyl,CC(=O)CC(=O)NCO,CC(=O)CC(=O)N[CH]O + [H],385.2
dimethylamino,CN(C)CC(=O)NCO,CN(C)CC(=O)N[CH]O + [H],385.7
amino,NCC(=O)NCO,NCC(=O)N[CH]O + [H],385.0
isopropyl,CC(C)CC(=O)NCO,CC(C)CC(=O)N[CH]O + [H],389.2
methylthio,CSCC(=O)NCO,CSCC(=O)N[CH]O + [H],388.4
nitro,O=C(C[N+](=O)[O-])NCO,O=C(C[N+](=O)[O-])N[CH]O + [H],389.8
methoxy,COCC(=O)NCO,COCC(=O)N[CH]O + [H],386.2

substituent	molecule	product	bond dissociation enthalpy (kJ/mol)
carboxy	[N-]=[N+]=NC(=O)c1ccc(C(=O)O)cc1	[N-]=[N+]=NC(=O)c1c[c]c(C(=O)O)cc1 + [H]	478.2
acetoxy	CC(=O)Oc1ccc(C(=O)N=[N+]=[N-])cc1	CC(=O)Oc1[c]cc(C(=O)N=[N+]=[N-])cc1 + [H]	481.7
methyl	Cc1ccc(C(=O)N=[N+]=[N-])cc1	Cc1[c]cc(C(=O)N=[N+]=[N-])cc1 + [H]	472.8
methoxy	COc1ccc(C(=O)N=[N+]=[N-])cc1	COc1[c]cc(C(=O)N=[N+]=[N-])cc1 + [H]	472.5
phenyl	[N-]=[N+]=NC(=O)c1ccc(-c2ccccc2)cc1	[N-]=[N+]=NC(=O)c1c[c]c(-c2ccccc2)cc1 + [H]	472.5
bromo	[N-]=[N+]=NC(=O)c1ccc(Br)cc1	[N-]=[N+]=NC(=O)c1c[c]c(Br)cc1 + [H]	478.9
H	azidocarbonylbenzene, [N-]=[N+]=NC(=O)c1ccccc1	[N-]=[N+]=NC(=O)c1c[c]ccc1 + [H]	473.4
mercapto	[N-]=[N+]=NC(=O)c1ccc(S)cc1	[N-]=[N+]=NC(=O)c1c[c]c(S)cc1 + [H]	476.2